## Geometry of CC(=O)[C@@H]1CNCN[C@@H](C(=O)Nc2cnn[nH]2)C1, C10H16N6O2 (computed, isolated molecules, Å, at the energy minimum)

Rotational constants (GHz): 0.757, 0.245, 0.192

34
CC(=O)[C@@H]1CNCN[C@@H](C(=O)Nc2cnn[nH]2)C1 C10H16N6O2
C 1.130 0.640 0.045
C -3.786 2.135 1.153
N -1.640 0.827 1.072
H 2.670 -1.319 -2.342
N -4.125 2.024 3.296
C 0.477 0.119 -3.750
H 1.222 -2.951 0.332
C 0.381 -0.453 0.829
C 1.958 -2.268 0.781
H 2.604 -2.851 1.436
H 0.883 -1.619 2.417
C -0.692 0.113 1.741
C 0.263 0.331 -2.278
C 1.474 0.209 -1.373
C -2.741 1.412 1.675
H 1.170 0.871 -4.128
H 2.240 0.879 -1.774
H 0.553 1.562 -0.004
N -4.606 2.487 2.181
N -2.988 1.366 2.997
H 0.933 -0.855 -3.930
N 1.329 -1.237 1.591
H -0.469 0.188 -4.278
H 3.458 -1.119 0.011
N 2.750 -1.761 -0.318
H -1.555 0.892 0.064
H -2.421 0.907 3.692
O -0.846 0.573 -1.832
H 2.038 0.853 0.606
H -0.172 -1.081 0.111
H 1.198 -1.942 -1.638
O -0.725 -0.088 2.943
H -3.989 2.411 0.135
C 2.027 -1.252 -1.465